Computed torsional energies (gas phase, the rest relaxed at each angle, atoms numbered as in the SMILES, hydrogens last, from a machine-learned potential, ±0.4 kJ/mol):

**O=[N+]([O-])c1ccc(-c2cccnc2)cc1**

O1-N2-C4-C5 angle (degrees)  torsional energy (kJ/mol)
0                            0
30                           4
60                           15
90                           23
120                          15
150                          4
180                          0
210                          4
240                          15
270                          23
300                          15
330                          4

**N#Cc1ccc([C@@H]2CO2)cc1**

C5-C6-C7-C8 angle (degrees)  torsional energy (kJ/mol)
0                            9
30                           2
60                           0
90                           5
120                          10
150                          11
180                          9
210                          2
240                          0
270                          5
300                          10
330                          11

**O=C/C=C/O**

O1-C2-C3-C4 angle (degrees)  torsional energy (kJ/mol)
0                            5
30                           10
60                           25
90                           42
120                          28
150                          8
180                          0
210                          8
240                          28
270                          42
300                          25
330                          10